# Bond strengths of C=NCC(=C)C (computed, gas phase, 298.15 K, ±0.4 kcal/mol)

bond	radicals formed	bond dissociation enthalpy (kcal/mol)
C-N	C=[N] + [CH2]C(=C)C	60.0
C-H	C=N[CH]C(=C)C + [H]	76.5
C-C	[CH2]N=C + C=[C]C	86.1
C-H	[CH2]C(=C)CN=C + [H]	89.3
C-H	[CH]=NCC(=C)C + [H]	97.2
C-C	C=[C]CN=C + [CH3]	100.7
C-H	[CH]=C(C)CN=C + [H]	112.1